Reaction energies (computed, gas phase, 298.15 K, from a machine-learned potential, ±0.03 eV):

reaction                                                              type                                                 heat of reaction (eV)
COCC=CC(=O)CS + hydrogen bromide, Br ⇌ COCCC(Br)C(=O)CS               addition of hydrogen bromide to the C=C bond         -0.685
CSCC(=O)C=CCN + hydrogen bromide, Br ⇌ CSCC(=O)CC(Br)CN               addition of hydrogen bromide to the C=C bond         -0.718
CSCC(=O)C=CCO + hydrogen peroxide, OO ⇌ CS(=O)CC(=O)C=CCO + water, O  oxidation of the sulfur atom with hydrogen peroxide  -2.242
CSCC(=O)C=CCS + hydrogen chloride, Cl ⇌ CSCC(=O)CC(Cl)CS              addition of hydrogen chloride to the C=C bond        -0.577